## Calculated bond lengths and angles of CN(CC(C)(C)C)C(=O)CC(N)=O (gas phase, atoms numbered as in the SMILES, hydrogens last)

bond: length (Å)
C1-N2: 1.459
N2-C3: 1.456
C3-C4: 1.538
C4-C5: 1.527
C4-C6: 1.525
C4-C7: 1.527
N2-C8: 1.353
C8=O9: 1.232
C8-C10: 1.515
C10-C11: 1.528
C11-N12: 1.348
C11=O13: 1.218
C1-H14: 1.085
C1-H15: 1.088
C1-H16: 1.088
C3-H17: 1.092
C3-H18: 1.087
C5-H19: 1.090
C5-H20: 1.091
C5-H21: 1.091
C6-H22: 1.090
C6-H23: 1.090
C6-H24: 1.091
C7-H25: 1.089
C7-H26: 1.092
C7-H27: 1.090
C10-H28: 1.081
C10-H29: 1.092
N12-H30: 1.008
N12-H31: 1.003

angle: value (degrees)
C1-N2-C3: 118.7
C1-N2-C8: 115.2
C3-N2-C8: 126.1
N2-C3-C4: 116.0
C3-C4-C5: 106.6
C3-C4-C6: 110.9
C3-C4-C7: 111.0
C5-C4-C6: 109.7
C5-C4-C7: 109.3
C6-C4-C7: 109.4
N2-C8-O9: 120.3
N2-C8-C10: 120.4
O9-C8-C10: 119.2
C8-C10-C11: 114.4